Bonds broken and formed, computed (gas phase, 298.15 K, bond dissociation enthalpies in kcal/mol, ±0.5 kcal/mol):

Nc1cocc1Cl + BrBr -> Clc1cocc1Br + NBr: ΔH 16.3 kcal/mol
  broken: C-N in Nc1cocc1Cl 109.4, Br-Br in BrBr 46.0
  formed: C-Br in Clc1cocc1Br 87.0, N-Br in NBr 52.1